# Tautomers, calculated (gas phase, 298.15 K, from a machine-learned potential, ±2 kJ/mol)

tautomer A: tautomer B; ΔH (A to B) (kJ/mol); ΔG (A to B) (kJ/mol); B at equilibrium (%)
- COC(=O)C1CCCC1C(F)(F)F: COC(O)=C1CCCC1C(F)(F)F; 108.6; 108.0; <1
- COC(=O)C1CCCC1C(N)=O: COC(=O)C1CCCC1C(=N)O; 59.6; 58.5; <1
- COC(=O)C1CCCC1C(N)=O: COC(O)=C1CCCC1=C(N)O; 187.4; 186.4; <1
- COC(=O)C1CCCC1C(N)=O: COC(=O)C1CCCC1=C(N)O; 88.8; 90.3; <1
- COC(=O)C1CCCC1C(N)=O: COC(O)=C1CCCC1C(N)=O; 95.8; 96.6; <1
- COC(=O)C1CCCC1CN: COC(O)=C1CCCC1CN; 86.7; 88.7; <1
- COC(=O)C1CCCC1CO: COC(O)=C1CCCC1CO; 98.3; 97.9; <1
- COC(=O)C1CCCC1F: COC(O)=C1CCCC1F; 100.9; 100.4; <1
- COC(=O)C1CCCC1NC(C)=O: COC(=O)C1CCCC1N=C(C)O; 42.8; 49.0; <1
- COC(=O)C1CCCC1NC(C)=O: COC(O)=C1CCCC1N=C(C)O; 153.5; 155.5; <1
- COC(=O)C1CCCC1NC(C)=O: C=C(O)NC1CCCC1=C(O)OC; 199.1; 202.3; <1
- COC(=O)C1CCCC1NC(C)=O: C=C(O)NC1CCCC1C(=O)OC; 104.1; 107.9; <1
- COC(=O)C1CCCC1OC: COC(O)=C1CCCC1OC; 96.7; 95.5; <1
- COC(=O)C1CCCC1OC(C)=O: C=C(O)OC1CCCC1=C(O)OC; 215.2; 215.6; <1
- COC(=O)C1CCCC1OC(C)=O: C=C(O)OC1CCCC1C(=O)OC; 108.1; 110.7; <1
- COC(=O)C1CCCC1OC(C)=O: COC(O)=C1CCCC1OC(C)=O; 88.2; 88.8; <1